Conformers of FC(F)[C@@H]1C[C@H]1/C=C\Br, computed (gas phase, atoms numbered as in the SMILES, hydrogens last, ±0.4 kJ/mol):

conformer: shape | ΔE (kJ/mol)
1: F1-C2-C4-C5 153°; C5-C6-C7-C8 -146° | 0.0
2: F1-C2-C4-C5 33°; C5-C6-C7-C8 143° | 4.2
3: F1-C2-C4-C5 153°; C5-C6-C7-C8 -72° | 7.2